Enthalpies of homolysis (calculated, isolated molecules, 298.15 K, machine-learned potential, ±0.5 kcal/mol)

**C#CCCOC(=O)CCC(C)=O**

bond: radicals formed | enthalpy of homolysis (kcal/mol)
- C-H: [C]#CCCOC(=O)CCC(C)=O + hydrogen atom ([H]) | 133.5
- C-C: [C]#C + [CH2]COC(=O)CCC(C)=O | 125.6
- C-O: C#CCC[O] + CC(=O)CC[C]=O | 100.6
- C-H: C#CC[CH]OC(=O)CCC(C)=O + hydrogen atom ([H]) | 99.2
- C-H: C#CCCOC(=O)[CH]CC(C)=O + hydrogen atom ([H]) | 96.4
- C-H: C#CCCOC(=O)CCC([CH2])=O + hydrogen atom ([H]) | 96.1
- C-C: C#CCCO[C]=O + [CH2]CC(C)=O | 95.3
- C-H: C#CCCOC(=O)C[CH]C(C)=O + hydrogen atom ([H]) | 93.9
- C-O: C#CC[CH2] + CC(=O)CCC([O])=O | 90.9
- C-H: C#C[CH]COC(=O)CCC(C)=O + hydrogen atom ([H]) | 90.0
- C-C: C#CCCOC(=O)CC[C]=O + methyl radical ([CH3]) | 86.0
- C-C: C#CCCOC(=O)C[CH2] + acetyl radical (C[C]=O) | 85.2
- C-C: C#CCCOC([CH2])=O + [CH2]C(C)=O | 82.2
- C-C: C#C[CH2] + [CH2]OC(=O)CCC(C)=O | 78.4

**C=Cc1ccc([N+](=O)[O-])o1**

- C-C: vinyl radical ([CH]=C) + O=[N+]([O-])c1cc[c]o1 | 127.7
- C-H: C=Cc1c[c]c([N+](=O)[O-])o1 + hydrogen atom ([H]) | 122.1
- C-H: C=Cc1[c]cc([N+](=O)[O-])o1 + hydrogen atom ([H]) | 120.6
- C-H: [CH]=Cc1ccc([N+](=O)[O-])o1 + hydrogen atom ([H]) | 113.2
- C-H: C=[C]c1ccc([N+](=O)[O-])o1 + hydrogen atom ([H]) | 103.5
- C-N: C=Cc1cc[c]o1 + O=[N+][O-] | 76.0